Bonds broken and formed, calculated (isolated molecules, 298.15 K, bond dissociation enthalpies in kcal/mol, ±0.5 kcal/mol)

C=CN1CCN(N)CC1 + Cl (hydrogen chloride) → C=CN1CCN(Cl)CC1 + N (ammonia)
Broken: N-N in C=CN1CCN(N)CC1 64.7, Cl-H in Cl (hydrogen chloride) 103.0
Formed: N-Cl in C=CN1CCN(Cl)CC1 59.3, N-H in N (ammonia) 107.2
ΔH = 167.7 - 166.5 = 1.2 kcal/mol